## Conformers, calculated (gas phase, atoms numbered as in the SMILES, hydrogens last, machine-learned potential, ±0.1 kcal/mol)

### C[C@@H]1N[C@H](N(C)C)N(CO)[C@]1(Sc1nncs1)B(O)OC#N

conformer: shape | relative energy (kcal/mol)
1: N3-C4-N5-C6 157°; C4-N8-C9-O10 -96°; N8-C9-O10-H37 -63°; N8-C11-S12-C13 161°; C11-S12-C13-N14 36°; hydrogen bond O19-H···N14 1.72 Å | 0.00
2: N3-C4-N5-C6 73°; C4-N8-C9-O10 -163°; N8-C9-O10-H37 70°; N8-C11-S12-C13 54°; C11-S12-C13-N14 61°; hydrogen bond N3-H···N14 2.25 Å | 3.26
3: N3-C4-N5-C6 -172°; C4-N8-C9-O10 -159°; N8-C9-O10-H37 57°; N8-C11-S12-C13 74°; C11-S12-C13-N14 84° | 7.36
4: N3-C4-N5-C6 -64°; C4-N8-C9-O10 54°; N8-C9-O10-H37 -169°; N8-C11-S12-C13 63°; C11-S12-C13-N14 67° | 8.49

### C[C@@H]1N[C@H](N(CC(=O)O)B(O)O)C[C@H](NC(=O)CN(C)C)S1

1: N3-C4-N5-C6 -47°; C4-N5-C6-C7 80°; N5-C6-C7-O8 -134°; C6-C7-O9-H31 180°; C4-N5-B10-O11 1°; C1 on C2 equatorial; N5 on C4 equatorial; N15 on C14 equatorial | 0.00
2: N3-C4-N5-C6 -50°; C4-N5-C6-C7 94°; N5-C6-C7-O8 -2°; C6-C7-O9-H31 -180°; C4-N5-B10-O11 4°; C1 on C2 equatorial; N5 on C4 equatorial; N15 on C14 equatorial | 1.95
3: N3-C4-N5-C6 25°; C4-N5-C6-C7 56°; N5-C6-C7-O8 19°; C6-C7-O9-H31 -178°; C4-N5-B10-O11 170°; C1 on C2 equatorial; N5 on C4 equatorial; N15 on C14 equatorial | 4.49